# Geometry (calculated, isolated molecules, Å, at the energy minimum)

## Cc1ccc(CC(=O)[C@@H](O)P(C)C)cc1, C12H17O2P

Rotational constants (GHz): 0.929, 0.338, 0.292

32
Cc1ccc(CC(=O)[C@@H](O)P(C)C)cc1 C12H17O2P
C 0.4148 2.5179 -3.7314
C -0.2437 1.8515 -2.5567
C -0.1983 2.4199 -1.2868
C -0.7824 1.7848 -0.1946
C -1.4321 0.5646 -0.3499
C -2.0475 -0.1421 0.8387
C -1.3824 -1.4817 1.0555
O -1.6218 -2.4383 0.3443
C -0.3735 -1.6354 2.1683
O 0.0885 -2.9574 2.2174
P 0.9993 -0.3610 2.0078
C 2.1284 -1.0895 3.2550
C 1.7890 -0.9767 0.4728
C -1.4884 -0.0078 -1.6216
C -0.9023 0.6294 -2.7065
H 0.5631 3.5802 -3.5476
H 1.3914 2.0747 -3.9304
H -0.1859 2.4068 -4.6326
H 0.3010 3.3699 -1.1456
H -0.7205 2.2364 0.7862
H -3.1047 -0.3362 0.6557
H -1.9489 0.4779 1.7283
H -0.8842 -1.3761 3.1060
H -0.3666 -3.4077 1.4894
H 2.2968 -2.1485 3.0702
H 1.7062 -0.9592 4.2509
H 3.0756 -0.5523 3.2174
H 1.1983 -0.6812 -0.3946
H 1.9021 -2.0603 0.4923
H 2.7728 -0.5161 0.3840
H -1.9849 -0.9593 -1.7554
H -0.9594 0.1728 -3.6864

## FC(F)(F)c1nc(Cc2ccccc2)co1, C11H8F3NO

Rotational constants (GHz): 1.751, 0.209, 0.207

24
FC(F)(F)c1nc(Cc2ccccc2)co1 C11H8F3NO
F -0.1711 4.0056 -3.3767
C -0.8600 3.9556 -2.2347
F -0.5461 5.0144 -1.5084
F -2.1554 4.0272 -2.5490
C -0.5619 2.6909 -1.4866
N -0.0966 2.5746 -0.2935
C -0.0223 1.1952 -0.0992
C 0.4727 0.6103 1.1817
C 0.4500 -0.8945 1.1581
C 1.5638 -1.6144 0.7299
C 1.5281 -3.0031 0.6626
C 0.3726 -3.6883 1.0215
C -0.7443 -2.9784 1.4495
C -0.7040 -1.5902 1.5160
C -0.4609 0.5798 -1.2212
O -0.8148 1.5406 -2.1310
H -0.1461 0.9881 1.9972
H 1.4854 0.9734 1.3631
H 2.4649 -1.0833 0.4508
H 2.4016 -3.5482 0.3339
H 0.3436 -4.7674 0.9727
H -1.6443 -3.5048 1.7346
H -1.5744 -1.0400 1.8504
H -0.5806 -0.4431 -1.5217

## CC(C)c1ccc2c([N+](=O)[O-])c[nH]c2c1, C11H12N2O2

Rotational constants (GHz): 1.556, 0.317, 0.279

27
CC(C)c1ccc2c([N+](=O)[O-])c[nH]c2c1 C11H12N2O2
C 3.1235 0.0658 -1.2784
C 2.4611 -0.4706 -0.0107
C 3.1365 0.1001 1.2351
C 0.9745 -0.1977 -0.0054
C 0.4943 1.1309 -0.0222
C -0.8526 1.4338 -0.0170
C -1.7714 0.3757 0.0067
C -3.1977 0.2548 0.0192
N -4.1571 1.3080 0.0068
O -3.7292 2.4575 -0.0179
O -5.3458 1.0046 0.0208
C -3.5313 -1.0736 0.0429
N -2.3782 -1.7961 0.0466
C -1.2891 -0.9453 0.0245
C 0.0724 -1.2479 0.0181
H 2.6595 -0.3503 -2.1714
H 4.1840 -0.1863 -1.2902
H 3.0377 1.1516 -1.3300
H 2.5880 -1.5562 0.0039
H 2.6837 -0.2946 2.1437
H 3.0474 1.1865 1.2605
H 4.1979 -0.1483 1.2413
H 1.2087 1.9431 -0.0401
H -1.2006 2.4546 -0.0327
H -4.5042 -1.5293 0.0560
H -2.3312 -2.7975 0.0604
H 0.4195 -2.2734 0.0295